**Bond dissociation enthalpies of FC(F)C1C=CCC=C1, calculated (isolated molecules, 298.15 K, from a machine-learned potential, ±2 kJ/mol)**

bond: radicals formed; bond dissociation enthalpy (kJ/mol)
- C-F: [F] + F[CH]C1C=CCC=C1; 511
- C-H: FC(F)C1[C]=CCC=C1 + [H]; 465
- C-H: FC(F)C1C=[C]CC=C1 + [H]; 461
- C-H: F[C](F)C1C=CCC=C1 + [H]; 429
- C-H: FC(F)[C]1C=CCC=C1 + [H]; 321
- C-H: FC(F)C1C=C[CH]C=C1 + [H]; 319
- C-C: F[CH]F + [CH]1C=CCC=C1; 298